# Bonds broken and formed, calculated (gas phase, 298.15 K, bond dissociation enthalpies in kJ/mol, ±2 kJ/mol)

Nc1cc(C2CC2)no1 + Br -> BrC1CC1 + Nc1ccno1
Broken: C-C in Nc1cc(C2CC2)no1 493.2, Br-H in Br 364.7
Formed: C-Br in BrC1CC1 324.3, C-H in Nc1ccno1 485.1
ΔH = 857.9 - 809.4 = 48.5 kJ/mol